# Computed acidities (isolated molecules, 298.15 K, ±0.6 kcal/mol)

## NCc1c[nH]c(C=O)n1

ion formed: atom | deprotonation enthalpy (kcal/mol)
NCc1c[n-]c(C=O)n1: N | 336.7
[NH-]Cc1c[nH]c(C=O)n1: N | 385.4

## Sc1cccc(-c2ccccc2)n1

[S-]c1cccc(-c2ccccc2)n1: S | 337.2

## Cc1c(O)nnc(S(N)(=O)=O)c1NC(=O)N(C)c1nscc1Cl

Cc1c(O)nnc(S(N)(=O)=O)c1[N-]C(=O)N(C)c1nscc1Cl: N | 324.4
Cc1c(O)nnc(S([NH-])(=O)=O)c1NC(=O)N(C)c1nscc1Cl: N | 328.1
Cc1c([O-])nnc(S(N)(=O)=O)c1NC(=O)N(C)c1nscc1Cl: O | 329.0

## N#CC1CC=CC(=O)C1

N#CC1[CH-]C(=O)C=CC1: C | 355.0
N#C[C-]1CC=CC(=O)C1: C | 363.5

## NC(Br)C(=O)OCc1ccccc1

N[C-](Br)C(=O)OCc1ccccc1: C | 363.9

## CC(C)(C)c1cccc(C=CCC=O)c1

CC(C)(C)c1cccc(C=C[CH-]C=O)c1: C | 341.4

## CS(=O)(=O)CS(N)(=O)=O

CS(=O)(=O)CS([NH-])(=O)=O: N | 333.1
CS(=O)(=O)[CH-]S(N)(=O)=O: C | 336.7
[CH2-]S(=O)(=O)CS(N)(=O)=O: C | 351.6